# Bond dissociation enthalpies (computed, gas phase, 298.15 K, some bonds left out, ±0.5 kcal/mol)

## O=CCOC(=O)CCO

bond,radicals formed,bond dissociation enthalpy (kcal/mol)
C-C,[CH]=O + [CH2]OC(=O)CCO,81.3
C-O,[CH2]C=O + [O]C(=O)CCO,82.0
C-O,[O]CC=O + O=[C]CCO,101.4
C-C,O=[C]OCC=O + [CH2]CO,98.1
C-C,[CH2]C(=O)OCC=O + [CH2]O,85.7
C-O,[CH2]CC(=O)OCC=O + [OH],96.5
C-H,O=[C]COC(=O)CCO + [H],89.9
C-H,O=C[CH]OC(=O)CCO + [H],90.5
C-H,O=CCOC(=O)[CH]CO + [H],96.6
C-H,O=CCOC(=O)C[CH]O + [H],96.0
O-H,[O]CCC(=O)OCC=O + [H],107.7

## C=CCCC(C=C)C(N)=O

bond,radicals formed,bond dissociation enthalpy (kcal/mol)
C-C,[CH]=C + [CH2]CC(C=C)C(N)=O,100.0
C-C,[CH2]C=C + [CH2]C(C=C)C(N)=O,74.8
C-C,[CH2]CC=C + C=C[CH]C(N)=O,71.2
C-C,C=CCC[CH]C(N)=O + [CH]=C,93.8
C-C,C=C[CH]CCC=C + N[C]=O,72.4
C-N,C=CCCC([C]=O)C=C + [NH2],98.2
C-H,[CH]=CCCC(C=C)C(N)=O + [H],110.7
C-H,C=[C]CCC(C=C)C(N)=O + [H],107.4
C-H,C=C[CH]CC(C=C)C(N)=O + [H],84.7
C-H,C=CC[CH]C(C=C)C(N)=O + [H],99.2
C-H,C=CCC[C](C=C)C(N)=O + [H],81.4
C-H,C=[C]C(CCC=C)C(N)=O + [H],107.6
C-H,[CH]=CC(CCC=C)C(N)=O + [H],111.3
N-H,C=CCCC(C=C)C([NH])=O + [H],112.0

## CC(=O)c1cncc(C(C)(C)C)n1

bond,radicals formed,bond dissociation enthalpy (kcal/mol)
C-C,[CH3] + CC(C)(C)c1cncc([C]=O)n1,88.4
C-C,C[C]=O + CC(C)(C)c1cnc[c]n1,92.5
C-C,CC(=O)c1cnc[c]n1 + C[C](C)C,97.1
C-H,[CH2]C(=O)c1cncc(C(C)(C)C)n1 + [H],95.7
C-H,CC(=O)c1[c]ncc(C(C)(C)C)n1 + [H],109.2
C-H,CC(=O)c1cn[c]c(C(C)(C)C)n1 + [H],106.3
C-H,[CH2]C(C)(C)c1cncc(C(C)=O)n1 + [H],102.5

## CCc1cccc(C(=O)CN(C)C)c1

bond,radicals formed,bond dissociation enthalpy (kcal/mol)
C-C,[CH3] + [CH2]c1cccc(C(=O)CN(C)C)c1,77.8
C-C,[CH2]C + CN(C)CC(=O)c1c[c]ccc1,102.4
C-C,CCc1c[c]ccc1 + CN(C)C[C]=O,96.1
C-C,CCc1cccc([C]=O)c1 + [CH2]N(C)C,74.6
C-N,[CH2]C(=O)c1cccc(CC)c1 + C[N]C,72.8
C-N,CCc1cccc(C(=O)C[N]C)c1 + [CH3],78.8
C-H,[CH2]Cc1cccc(C(=O)CN(C)C)c1 + [H],101.8
C-H,C[CH]c1cccc(C(=O)CN(C)C)c1 + [H],87.5
C-H,CCc1[c]ccc(C(=O)CN(C)C)c1 + [H],112.5
C-H,CCc1c[c]cc(C(=O)CN(C)C)c1 + [H],112.5
C-H,CCc1cc[c]c(C(=O)CN(C)C)c1 + [H],112.1
C-H,CCc1cccc(C(=O)[CH]N(C)C)c1 + [H],77.3
C-H,[CH2]N(C)CC(=O)c1cccc(CC)c1 + [H],92.6
C-H,CCc1[c]c(C(=O)CN(C)C)ccc1 + [H],111.1

## COc1cnc(NC(C)=O)nc1

bond,radicals formed,bond dissociation enthalpy (kcal/mol)
C-O,[CH3] + CC(=O)Nc1ncc([O])cn1,62.8
C-O,C[O] + CC(=O)Nc1nc[c]cn1,101.9
C-N,COc1cn[c]nc1 + CC([NH])=O,112.2
C-N,COc1cnc([NH])nc1 + C[C]=O,88.3
C-C,COc1cnc(N[C]=O)nc1 + [CH3],88.3
C-H,[CH2]Oc1cnc(NC(C)=O)nc1 + [H],98.1
C-H,COc1[c]nc(NC(C)=O)nc1 + [H],105.7
N-H,COc1cnc([N]C(C)=O)nc1 + [H],102.9
C-H,[CH2]C(=O)Nc1ncc(OC)cn1 + [H],98.0

## C#Cc1cc(Cl)nc(C(=O)O)n1

bond,radicals formed,bond dissociation enthalpy (kcal/mol)
C-C,[C]#C + O=C(O)c1n[c]cc(Cl)n1,133.4
C-Cl,C#Cc1c[c]nc(C(=O)O)n1 + [Cl],92.2
C-C,C#Cc1cc(Cl)n[c]n1 + O=[C]O,98.4
C-O,C#Cc1cc(Cl)nc([C]=O)n1 + [OH],109.6
C-H,[C]#Cc1cc(Cl)nc(C(=O)O)n1 + [H],134.5
C-H,C#Cc1[c]c(Cl)nc(C(=O)O)n1 + [H],117.2
O-H,C#Cc1cc(Cl)nc(C([O])=O)n1 + [H],110.7

## NCCOC(=O)C(N)[N+](=O)[O-]

bond,radicals formed,bond dissociation enthalpy (kcal/mol)
C-N,[NH2] + [CH2]COC(=O)C(N)[N+](=O)[O-],86.9
C-C,[CH2]N + [CH2]OC(=O)C(N)[N+](=O)[O-],83.9
C-O,[CH2]CN + NC(C([O])=O)[N+](=O)[O-],94.7
C-O,NCC[O] + NC([C]=O)[N+](=O)[O-],102.1
C-C,NCCO[C]=O + N[CH][N+](=O)[O-],73.6
C-N,NCCOC(=O)[CH][N+](=O)[O-] + [NH2],89.5
N-H,[NH]CCOC(=O)C(N)[N+](=O)[O-] + [H],101.5
C-H,N[CH]COC(=O)C(N)[N+](=O)[O-] + [H],90.4
C-H,NC[CH]OC(=O)C(N)[N+](=O)[O-] + [H],99.3
C-H,NCCOC(=O)[C](N)[N+](=O)[O-] + [H],80.9
N-H,[NH]C(C(=O)OCCN)[N+](=O)[O-] + [H],106.4
C-N,N[CH]C(=O)OCCN + O=[N+][O-],41.8

## O=CC1CCN(F)CC1

bond,radicals formed,bond dissociation enthalpy (kcal/mol)
C-C,[CH]=O + FN1CC[CH]CC1,82.2
F-N,O=CC1CC[N]CC1 + [F],72.2
C-H,O=[C]C1CCN(F)CC1 + [H],89.4
C-H,O=C[C]1CCN(F)CC1 + [H],87.3
C-H,O=CC1[CH]CN(F)CC1 + [H],100.7
C-H,O=CC1C[CH]N(F)CC1 + [H],96.3